Isomers, calculated (gas phase, 298.15 K):

C7H11F2NO2 (±2 kJ/mol)

isomer	relative enthalpy (kJ/mol)
N[C@H]1CC[C@@H](C(=O)O)[C@@H]1C(F)F	0.0
O=C(O)[C@H]1CCCN[C@@H]1C(F)F	17.8
C[C@H]1[C@H](C(=O)O)NC[C@@H]1C(F)F	23.0
CO/C(CC(C)=O)=N/CC(F)F	130.8
CC(C)/C=N/OC(=O)CC(F)F	199.5
O/N=C/[C@]1(C(F)F)CCCOC1	258.8
O=[N+]([O-])[C@H]1CCCC[C@@H]1C(F)F	282.1
O=[N+]([O-])C1(C(F)F)CCCCC1	291.2

C7H15NOS (±1.9 kJ/mol)

isomer	relative enthalpy (kJ/mol)
CC(C)CC(=O)N(C)CS	0.0
CC(C)CN(C)C(=O)CS	11.0
CCCC(=O)N(C)CSC	14.4
CCCN(C)C(=O)CSC	19.0

C13H14N6 (±3 kJ/mol)

isomer	relative enthalpy (kJ/mol)
CCc1cnc2[nH]cnc2c1NCc1ccnnc1	0.0
CCc1nnccc1[C@H](C)c1ccc2nn[nH]c2n1	91.5
CN(C)/C(=C\n1ncnn1)c1cc2ccccc2[nH]1	117.6
CN(C#Cc1cnc[nH]1)[C@H]1NCCc2cncnc21	145.2

C6H16N4O2S3 (±1 kJ/mol)

isomer	relative enthalpy (kJ/mol)
CS[C@H]1CNC(N)(N)S[C@H](S(N)(=O)=O)C1	0.0
CS[C@H]1CNC(N)(N)S[C@@H](S(N)(=O)=O)C1	11.6

C15H27N5O2 (±1.3 kJ/mol)

isomer	relative enthalpy (kJ/mol)
CC(=O)NCN(C[C@H]1C[C@H](NO)C[C@@H]1C#N)[C@H]1CCCNC1	0.0
CC(=O)NCN(C[C@H]1C[C@@H](NO)C[C@H]1C#N)[C@H]1CCCNC1	2.0
CC(=O)NCN(C[C@H]1C[C@@H](NO)C[C@H]1C#N)[C@@H]1CCCNC1	13.3
CC(=O)NCN(C[C@H]1C[C@H](NO)C[C@@H]1C#N)[C@@H]1CCCNC1	15.8

C9H14O (±0.8 kJ/mol)

isomer	relative enthalpy (kJ/mol)
C=CCC/C(O)=C/C1CC1	0.0
C=CCC/C(O)=C\C1CC1	11.9